Electron affinities of radicals, computed (gas phase, 298.15 K, machine-learned potential, ±0.5 kcal/mol)

radical	anion	electron affinity (kcal/mol)
COCNCC[NH]	COCNCC[NH-]	26.1
[NH]C1CCC=CC1C1CO1	[NH-]C1CCC=CC1C1CO1	26.8
CCc1cccc2ccc(C[NH])cc12	CCc1cccc2ccc(C[NH-])cc12	27.3
[NH]Cc1cc2ccc(O)cc2o1	[NH-]Cc1cc2ccc(O)cc2o1	27.5
[NH]CC1CCC(=O)C(Cc2ccccc2)C1	[NH-]CC1CCC(=O)C(Cc2ccccc2)C1	30.0
COC[N]CCN	COC[N-]CCN	31.3
CSC(O)C(=O)OCC[NH]	CSC(O)C(=O)OCC[NH-]	32.3
CCC(C)C[CH]C(N)=O	CCC(C)C[CH-]C(N)=O	35.3
CS[C](O)C(=O)OCCN	CS[C-](O)C(=O)OCCN	36.2
[NH]c1cc(O)n[nH]1	[NH-]c1cc(O)n[nH]1	39.5
CC(C)(C)C1C[C](C#N)CCC1S(C)(=O)=O	CC(C)(C)C1C[C-](C#N)CCC1S(C)(=O)=O	40.6
NCC1CCC(=O)[C](Cc2ccccc2)C1	NCC1CCC(=O)[C-](Cc2ccccc2)C1	42.8
Nc1cc([O])n[nH]1	Nc1cc([O-])n[nH]1	42.8
NCC1C[CH]C(=O)C(Cc2ccccc2)C1	NCC1C[CH-]C(=O)C(Cc2ccccc2)C1	43.3
[O]CCC=COCC1CC1	[O-]CCC=COCC1CC1	45.8
NC1=CC(O)=N[N]1	Nc1cc(O)n[n-]1	48.8
NCc1cc2ccc([O])cc2o1	NCc1cc2ccc([O-])cc2o1	52.4
[CH2]S(=O)(=O)C1CCC(C#N)CC1C(C)(C)C	[CH2-]S(=O)(=O)C1CCC(C#N)CC1C(C)(C)C	59.8
[CH2]S(=O)(=O)C(C#N)CC1CCC1	[CH2-]S(=O)(=O)C(C#N)CC1CCC1	64.9
CCC(C)CCC([NH])=O	CCC(C)CCC([NH-])=O	66.7
CS(=O)(=O)[C](C#N)CC1CCC1	CS(=O)(=O)[C-](C#N)CC1CCC1	66.9
[C]#Cc1csc(C2CC2)n1	[C-]#Cc1csc(C2CC2)n1	73.2